Bonds broken and formed, computed (gas phase, 298.15 K, bond dissociation enthalpies in kcal/mol, machine-learned potential, ±0.6 kcal/mol):

N#Cc1ccc(C(=O)CC(=O)CF)cc1 + CCl -> CC(=O)c1ccc(C#N)cc1 + O=C(CF)CCl; broken C-C in N#Cc1ccc(C(=O)CC(=O)CF)cc1 77.2, C-Cl in CCl 83.6; formed C-C in CC(=O)c1ccc(C#N)cc1 85.8, C-Cl in O=C(CF)CCl 73.7; ΔH 160.8 - 159.5 = 1.3 kcal/mol